Computed geometry and vibrations of C(=N\c1ccccc1)/n1nc2c(n1)CCCC2, C13H14N4 (gas phase, Å, at the energy minimum)

31
C13H14N4
H -3.086 -1.411 -2.687
C 1.945 -0.119 5.685
C 0.064 -0.180 1.130
C 1.419 0.045 2.950
H -0.756 0.777 -5.586
C 2.619 -0.506 3.402
H -2.794 -0.448 -5.048
C 0.498 0.542 3.873
N 1.213 0.122 1.557
H 0.786 1.530 -3.673
H 0.049 0.852 5.943
H 2.151 -0.180 6.744
H -0.776 -0.546 1.717
C -1.464 -0.251 -1.930
H -1.570 1.637 -4.291
N -1.494 -0.463 -0.624
C 2.872 -0.599 4.763
C 0.764 0.458 5.235
H -0.408 1.018 3.522
H 3.334 -0.859 2.673
C -0.194 0.252 -2.277
C 0.216 0.602 -3.667
H -1.434 -1.403 -4.484
H 0.870 -0.180 -4.060
C -1.985 -0.473 -4.319
H 3.798 -1.038 5.106
H -3.306 0.326 -2.807
N 0.550 0.349 -1.185
N -0.267 -0.090 -0.224
C -2.570 -0.476 -2.902
C -1.041 0.712 -4.536

Frequencies (harmonic, cm-1): 35, 36, 57, 94, 132, 158, 213, 240, 270, 309, 318, 360, 414, 424, 448, 474, 520, 556, 594, 626, 656, 674, 689, 706, 720, 774, 831, 838, 849, 864, 904, 923, 930, 964, 976, 982, 984, 1002, 1003, 1018, 1046, 1083, 1098, 1105, 1160, 1171, 1184, 1189, 1221, 1236, 1265, 1269, 1285, 1316, 1343, 1351, 1353, 1369, 1373, 1382, 1394, 1446, 1485, 1486, 1488, 1496, 1505, 1527, 1550, 1582, 1628, 1646, 1718, 3027, 3035, 3040, 3042, 3092, 3094, 3100, 3102, 3124, 3179, 3187, 3196, 3205, 3212
Zero-point energy: 160.0 kcal/mol
Entropy at 298.15 K (vibrations below 60 cm^-1 counted as 60): 488.3 J/(mol K)
Rotational constants (GHz): 2.038, 0.170, 0.162